Computed bonds broken and formed (isolated molecules, 298.15 K, bond dissociation enthalpies in kJ/mol, ±2 kJ/mol):

CC(=O)c1cc(CO)[nH]n1 + Br → CBr + O=Cc1cc(CO)[nH]n1: ΔH 51.8 kJ/mol
  broken: C-C in CC(=O)c1cc(CO)[nH]n1 366.5, Br-H in Br 364.7
  formed: C-Br in CBr 293.5, C-H in O=Cc1cc(CO)[nH]n1 385.9